Enthalpies of isomers (calculated, gas phase, 298.15 K)

C15H19NO3 (±1.2 kJ/mol):

isomer                                          ΔH relative to the lowest isomer listed (kJ/mol)
CC(C)[C@@H](O)c1ccccc1/C=C/C1([N+](=O)[O-])CC1  0.0
CC(C)[C@@H](O)c1ccccc1/C=C\C1([N+](=O)[O-])CC1  3.1

C5H8FNO2 (±0.8 kJ/mol):

isomer           ΔH relative to the lowest isomer listed (kJ/mol)
CC/C=N\OC(=O)CF  3.1
CC/C=N/OC(=O)CF  0.0

C15H15F3 (±1.2 kJ/mol):

isomer                                     ΔH relative to the lowest isomer listed (kJ/mol)
C#CC[C@@H]1CC[C@@H](c2ccc(C(F)(F)F)cc2)C1  1.3
C#CC[C@@H]1CC[C@H](c2ccc(C(F)(F)F)cc2)C1   0.0

C13H12O3 (±1.1 kJ/mol):

isomer                           ΔH relative to the lowest isomer listed (kJ/mol)
C=CO[C@@H](/C=C/c1ccco1)c1ccco1  0.0
C=CO[C@@H](/C=C\c1ccco1)c1ccco1  6.9

C9H10Cl2F6O2S (±1.3 kJ/mol):

isomer                                                  ΔH relative to the lowest isomer listed (kJ/mol)
COC(S[C@@]1(Cl)[C@H](CO)C[C@@H]1Cl)(C(F)(F)F)C(F)(F)F   1.8
COC(S[C@@]1(Cl)[C@@H](CO)C[C@@H]1Cl)(C(F)(F)F)C(F)(F)F  0.0
COC(S[C@@]1(Cl)[C@@H](CO)C[C@H]1Cl)(C(F)(F)F)C(F)(F)F   10.3
COC(S[C@@]1(Cl)[C@H](CO)C[C@H]1Cl)(C(F)(F)F)C(F)(F)F    3.2

C9H16N3O4PS (±3 kJ/mol):

isomer                                                        ΔH relative to the lowest isomer listed (kJ/mol)
C[P@@](C[N+](=O)[O-])[C@@H]1NC[C@@H](C(=O)O)[C@H]2SCN[C@H]21  0.0
Cc1ccc([P@@](C)CS(N)(=O)=O)c(NO)c1NO                          60.6